Geometry of C[C@@]12ONC[C@H]1CC[C@@H]([Si](C)(C)C)[C@H]2Cl, C11H22ClNOSi (calculated, isolated molecules, Å, at the energy minimum):

37
C11H22ClNOSi
C 0.10 -1.08 0.54
H -1.18 0.30 -3.29
H 0.80 0.70 -1.52
H -2.60 2.29 -1.42
H -0.26 2.01 -1.07
O 1.81 -1.43 2.21
C 1.51 0.71 1.48
H 2.77 -2.07 -0.12
H 0.64 0.80 2.12
H -3.45 1.70 0.01
H -1.23 -1.44 -2.98
H -2.70 -0.57 -3.45
H 2.34 1.82 -0.18
H -3.44 -1.30 0.73
N 2.86 -0.67 2.87
C -3.24 -1.50 -0.32
H -1.08 0.64 0.87
Cl 0.11 -2.46 -0.62
H 3.71 -1.06 2.48
C -3.16 1.45 -1.01
H 2.60 1.39 3.24
H -0.43 -1.47 1.41
H 1.09 2.67 0.71
H -4.21 -1.55 -0.83
C -0.65 0.15 -0.02
H -4.08 1.35 -1.59
C 1.52 -0.73 0.99
C -1.78 -0.51 -2.86
C 0.31 1.17 -0.67
H 3.63 1.04 1.85
H 3.56 -0.54 0.27
C 1.38 1.69 0.33
C 2.73 0.73 2.39
H 2.36 -0.62 -1.02
C 2.62 -1.00 -0.04
H -2.77 -2.48 -0.40
Si -2.19 -0.15 -1.08

Rotational constants (GHz): 0.849, 0.332, 0.289